Conformers of CC1(C)C[C@H](C#N)[C@@H](Cl)[C@]1(Cl)C(=O)N/C=N/O (calculated, isolated molecules, atoms numbered as in the SMILES, hydrogens last, ±0.1 kcal/mol)

| conformer | shape | ΔE (kcal/mol) |
| --- | --- | --- |
| 1 | C8-C10-C12-O13 -31°; C10-C12-N14-C15 177°; C12-N14-C15-N16 180°; C15-N16-O17-H30 -180° | 0.00 |
| 2 | C8-C10-C12-O13 -36°; C10-C12-N14-C15 175°; C12-N14-C15-N16 -180°; C15-N16-O17-H30 179° | 2.40 |
| 3 | C8-C10-C12-O13 -135°; C10-C12-N14-C15 176°; C12-N14-C15-N16 -176°; C15-N16-O17-H30 -179° | 2.59 |
| 4 | C8-C10-C12-O13 -32°; C10-C12-N14-C15 177°; C12-N14-C15-N16 -8°; C15-N16-O17-H30 -178° | 5.98 |